Computed bond dissociation enthalpy by substituent (isolated molecules, 298.15 K, machine-learned potential, ±0.03 eV)

substituent,molecule,product,bond dissociation enthalpy (eV)
benzyl,O=C(O)CCC(=O)CCc1ccccc1,[CH2]CC(=O)O + O=[C]CCc1ccccc1,3.684
carboxymethyl,O=C(O)CCC(=O)CCC(=O)O,[CH2]CC(=O)O + O=[C]CCC(=O)O,3.793
trimethylsilyl,C[Si](C)(C)CC(=O)CCC(=O)O,C[Si](C)(C)C[C]=O + [CH2]CC(=O)O,3.742
H,CC(=O)CCC(=O)O,C[C]=O + [CH2]CC(=O)O,3.691
oxiranyl,O=C(O)CCC(=O)CC1CO1,[CH2]CC(=O)O + O=[C]CC1CO1,3.732
hydroxy,O=C(O)CCC(=O)CO,[CH2]CC(=O)O + O=[C]CO,3.820
bromo,O=C(O)CCC(=O)CBr,[CH2]CC(=O)O + O=[C]CBr,3.701